**Calculated isomers (isolated molecules, 298.15 K)**

C11H14ClNO (±3 kJ/mol):

{"isomer": "CC(C)C/C(=N\\O)c1ccc(Cl)cc1", "delta_h_relative_to_the_lowest_isomer_listed_kj_per_mol": 137}
{"isomer": "CN(/C=C/CCl)COc1ccccc1", "delta_h_relative_to_the_lowest_isomer_listed_kj_per_mol": 128}
{"isomer": "N[C@](O)(CC1CC1)c1ccc(Cl)cc1", "delta_h_relative_to_the_lowest_isomer_listed_kj_per_mol": 78}
{"isomer": "C=CCC[C@](N)(O)c1ccc(Cl)cc1", "delta_h_relative_to_the_lowest_isomer_listed_kj_per_mol": 53}
{"isomer": "CC(=O)C[C@H](N)Cc1ccc(Cl)cc1", "delta_h_relative_to_the_lowest_isomer_listed_kj_per_mol": 0}

C8H18BNO4S (±1 kJ/mol):

{"isomer": "CN(C[C@H]1CCC[C@H]1S(C)(=O)=O)B(O)O", "delta_h_relative_to_the_lowest_isomer_listed_kj_per_mol": 21}
{"isomer": "CN(C[C@H]1CCC[C@@H]1S(C)(=O)=O)B(O)O", "delta_h_relative_to_the_lowest_isomer_listed_kj_per_mol": 0}

C8H13Cl (±0.8 kJ/mol):

{"isomer": "C=C(/C=C\\C(C)C)CCl", "delta_h_relative_to_the_lowest_isomer_listed_kj_per_mol": 14}
{"isomer": "C=C(/C=C/C(C)C)CCl", "delta_h_relative_to_the_lowest_isomer_listed_kj_per_mol": 0}

C14H21N3O (±1.2 kJ/mol):

{"isomer": "C(=N/[C@H]1CCNCC[C@H]2CCC[C@H]21)/c1ccno1", "delta_h_relative_to_the_lowest_isomer_listed_kj_per_mol": 6}
{"isomer": "C(=N/[C@H]1CCNCC[C@@H]2CCC[C@@H]21)/c1ccno1", "delta_h_relative_to_the_lowest_isomer_listed_kj_per_mol": 5}
{"isomer": "C(=N/[C@H]1CCNCC[C@@H]2CCC[C@H]21)/c1ccno1", "delta_h_relative_to_the_lowest_isomer_listed_kj_per_mol": 3}
{"isomer": "C(=N/[C@H]1CCNCC[C@H]2CCC[C@@H]21)/c1ccno1", "delta_h_relative_to_the_lowest_isomer_listed_kj_per_mol": 0}

C10H11ClN2O (±1 kJ/mol):

{"isomer": "NC[C@H]1NC(=O)[C@@H]1c1ccc(Cl)cc1", "delta_h_relative_to_the_lowest_isomer_listed_kj_per_mol": 0}
{"isomer": "NC[C@H]1NC(=O)[C@H]1c1ccc(Cl)cc1", "delta_h_relative_to_the_lowest_isomer_listed_kj_per_mol": 0}

C17H19N (±1.2 kJ/mol):

{"isomer": "c1ccc([C@H]2CCC[C@H](c3ccccc3)N2)cc1", "delta_h_relative_to_the_lowest_isomer_listed_kj_per_mol": 15}
{"isomer": "c1ccc([C@H]2CCC[C@@H](c3ccccc3)N2)cc1", "delta_h_relative_to_the_lowest_isomer_listed_kj_per_mol": 0}